Calculated conformers (isolated molecules, atoms numbered as in the SMILES, hydrogens last, from a machine-learned potential, ±0.4 kJ/mol)

N[C@H]1CCC[C@H]2COC[C@H](B(O)O)[C@H]21

conformer	shape	energy above the lowest (kJ/mol)
1	H15-N1-C2-C3 50°; C9-C10-B11-O12 100°; C10-B11-O12-H30 12°; C10-B11-O13-H31 173°; N1 on C2 equatorial; C7 on C6 equatorial; C10 on C14 axial; C5 on C6 axial; B11 on C10 equatorial; C2 on C14 equatorial	0.00
2	H15-N1-C2-C3 -22°; C9-C10-B11-O12 -56°; C10-B11-O12-H30 -180°; C10-B11-O13-H31 -176°; N1 on C2 equatorial; C7 on C6 equatorial; C10 on C14 axial; C5 on C6 axial; B11 on C10 equatorial; C2 on C14 equatorial	19.48
3	H15-N1-C2-C3 -173°; C9-C10-B11-O12 -65°; C10-B11-O12-H30 -2°; C10-B11-O13-H31 0°; N1 on C2 equatorial; C7 on C6 equatorial; C10 on C14 axial; C5 on C6 axial; B11 on C10 equatorial; C2 on C14 equatorial	22.55
4	H15-N1-C2-C3 -52°; C9-C10-B11-O12 118°; C10-B11-O12-H30 1°; C10-B11-O13-H31 1°	45.20

N[C@H]1CCC[C@H]2COC[C@H](B(O)O)[C@@H]21

conformer	shape	energy above the lowest (kJ/mol)
1	H15-N1-C2-C3 163°; C9-C10-B11-O12 -30°; C10-B11-O12-H30 0°; C10-B11-O13-H31 180°; N1 on C2 equatorial; C7 on C6 equatorial; C10 on C14 equatorial; C5 on C6 equatorial; B11 on C10 axial; C2 on C14 equatorial; hydrogen bond O12-H···O8 1.98 Å	0.00
2	H15-N1-C2-C3 -71°; C9-C10-B11-O12 -30°; C10-B11-O12-H30 0°; C10-B11-O13-H31 179°; N1 on C2 equatorial; C7 on C6 equatorial; C10 on C14 equatorial; C5 on C6 equatorial; B11 on C10 axial; C2 on C14 equatorial; hydrogen bond O12-H···O8 1.98 Å	2.77
3	H15-N1-C2-C3 -73°; C9-C10-B11-O12 168°; C10-B11-O12-H30 8°; C10-B11-O13-H31 178°; hydrogen bond O12-H···N1 1.85 Å	21.58
4	H15-N1-C2-C3 58°; C9-C10-B11-O12 -119°; C10-B11-O12-H30 180°; C10-B11-O13-H31 -179°; N1 on C2 equatorial; C7 on C6 equatorial; C10 on C14 equatorial; C5 on C6 equatorial; B11 on C10 axial; C2 on C14 equatorial	34.23
5	H15-N1-C2-C3 175°; C9-C10-B11-O12 128°; C10-B11-O12-H30 178°; C10-B11-O13-H31 179°; N1 on C2 equatorial; C7 on C6 equatorial; C10 on C14 equatorial; C5 on C6 equatorial; B11 on C10 axial; C2 on C14 equatorial	38.93

N[C@H]1CCC[C@H]2COC[C@@H](B(O)O)[C@@H]21

conformer	shape	energy above the lowest (kJ/mol)
1	H15-N1-C2-C3 -55°; C9-C10-B11-O12 65°; C10-B11-O12-H30 -174°; C10-B11-O13-H31 -13°; N1 on C2 equatorial; C7 on C6 equatorial; C10 on C14 equatorial; C5 on C6 equatorial; B11 on C10 equatorial; C2 on C14 equatorial	0.00
2	H15-N1-C2-C3 29°; C9-C10-B11-O12 54°; C10-B11-O12-H30 10°; C10-B11-O13-H31 177°; N1 on C2 equatorial; C7 on C6 equatorial; C10 on C14 equatorial; C5 on C6 equatorial; B11 on C10 equatorial; C2 on C14 equatorial	9.87
3	H15-N1-C2-C3 -52°; C9-C10-B11-O12 -105°; C10-B11-O12-H30 177°; C10-B11-O13-H31 -175°; N1 on C2 equatorial; C7 on C6 equatorial; C10 on C14 equatorial; C5 on C6 equatorial; B11 on C10 equatorial; C2 on C14 equatorial	11.97
4	H15-N1-C2-C3 32°; C9-C10-B11-O12 -121°; C10-B11-O12-H30 177°; C10-B11-O13-H31 178°; N1 on C2 equatorial; C7 on C6 equatorial; C10 on C14 equatorial; C5 on C6 equatorial; B11 on C10 equatorial; C2 on C14 equatorial	19.12

CNCSc1nnnc([N+](=O)[O-])c1C

conformer	shape	energy above the lowest (kJ/mol)
1	C1-N2-C3-S4 60°; N2-C3-S4-C5 71°; C3-S4-C5-N6 -4°; N8-C9-N10-O11 -118°	0.00
2	C1-N2-C3-S4 -64°; N2-C3-S4-C5 -178°; C3-S4-C5-N6 -3°; N8-C9-N10-O11 -121°	13.40
3	C1-N2-C3-S4 168°; N2-C3-S4-C5 75°; C3-S4-C5-N6 -3°; N8-C9-N10-O11 -59°	13.98
4	C1-N2-C3-S4 169°; N2-C3-S4-C5 75°; C3-S4-C5-N6 -6°; N8-C9-N10-O11 59°	13.99
5	C1-N2-C3-S4 -88°; N2-C3-S4-C5 170°; C3-S4-C5-N6 3°; N8-C9-N10-O11 -121°	20.00

C#Cc1cncnc1NC(=O)N[C@H]1C[C@H]2CC[C@H](Br)[C@H]21

conformer	shape	energy above the lowest (kJ/mol)
1	N7-C8-N9-C10 -1°; C8-N9-C10-O11 180°; N9-C10-N12-C13 -179°; C10-N12-C13-C14 179°; hydrogen bond N12-H···N7 1.94 Å	0.00
2	N7-C8-N9-C10 1°; C8-N9-C10-O11 178°; N9-C10-N12-C13 179°; C10-N12-C13-C14 -179°; hydrogen bond N12-H···N7 1.94 Å	0.03
3	N7-C8-N9-C10 1°; C8-N9-C10-O11 175°; N9-C10-N12-C13 177°; C10-N12-C13-C14 172°; hydrogen bond N12-H···N7 1.93 Å	0.17
4	N7-C8-N9-C10 -2°; C8-N9-C10-O11 -179°; N9-C10-N12-C13 -179°; C10-N12-C13-C14 67°; hydrogen bond N12-H···N7 1.92 Å	5.28
5	N7-C8-N9-C10 -3°; C8-N9-C10-O11 -177°; N9-C10-N12-C13 180°; C10-N12-C13-C14 -41°; hydrogen bond N12-H···N7 1.91 Å	8.00

C#Cc1cncnc1NC(=O)N[C@H]1C[C@H]2CC[C@@H](Br)[C@H]21

conformer	shape	energy above the lowest (kJ/mol)
1	N7-C8-N9-C10 8°; C8-N9-C10-O11 171°; N9-C10-N12-C13 170°; C10-N12-C13-C14 162°; hydrogen bond N12-H···N7 1.91 Å	0.00
2	N7-C8-N9-C10 -1°; C8-N9-C10-O11 -178°; N9-C10-N12-C13 -179°; C10-N12-C13-C14 68°; hydrogen bond N12-H···N7 1.98 Å	5.60
3	N7-C8-N9-C10 -8°; C8-N9-C10-O11 -172°; N9-C10-N12-C13 -171°; C10-N12-C13-C14 -36°; hydrogen bond N12-H···N7 1.90 Å	9.85
4	N7-C8-N9-C10 6°; C8-N9-C10-O11 173°; N9-C10-N12-C13 171°; C10-N12-C13-C14 -168°; hydrogen bond N12-H···N7 1.95 Å	10.56